## Geometry, computed (gas phase, Å, at the energy minimum)

18
C7H8O3
H -1.328 -0.258 2.891
H -0.013 0.428 3.883
C -0.494 0.580 -1.706
H -0.955 1.529 -1.944
H -1.462 -0.430 -3.262
C 0.307 0.536 1.789
O 1.513 0.463 1.830
H 1.026 -0.335 -0.491
C 0.443 0.583 -0.550
H 1.925 1.604 0.043
C -0.211 -1.797 -2.191
C -0.771 -0.507 -2.434
O 1.250 1.704 -0.638
C 0.246 -2.899 -2.008
H 0.654 -3.866 -1.844
C -0.600 0.545 2.980
O -0.383 0.634 0.641
H -1.147 1.485 3.006

Structure: C#C/C=C\[C@@H](O)OC(C)=O

26
C12H12O2
H -0.791 4.845 -0.190
H 1.452 -3.557 1.061
H -1.759 2.839 0.266
H -1.110 -2.522 -0.253
H 0.403 -6.314 -2.062
C -0.660 4.516 -1.222
C -0.192 -1.409 1.402
C -0.271 -2.547 0.432
C 1.027 0.192 -0.122
H -1.938 0.684 1.424
O 0.346 3.527 -1.321
C 0.524 -4.604 -0.575
C 0.465 -5.516 -1.366
C 0.140 2.370 -0.641
C -0.085 -0.084 0.681
C 0.620 -3.542 0.370
H 1.999 1.630 -1.394
H 1.800 -0.557 -0.232
H -0.320 5.350 -1.827
O 0.915 -1.630 2.263
C -0.974 2.109 0.148
H 1.070 -0.817 2.748
C 1.144 1.405 -0.772
H -1.122 -1.398 1.985
H -1.612 4.149 -1.610
C -1.071 0.881 0.806

Structure: C#C/C=C/[C@@H](O)c1ccc(OC)cc1

21
C10H9NO
C 1.901 0.618 3.020
H -0.985 -1.509 0.732
H -1.328 1.169 0.723
O -0.337 2.249 -0.741
C -0.958 -1.353 -0.338
N -1.135 -2.312 -2.533
H -0.489 0.993 -2.712
C -0.708 -0.091 -0.870
H 3.722 0.279 4.329
C 2.867 0.439 3.721
C -0.676 0.035 -2.252
H -0.197 0.963 2.740
C -0.894 -1.098 -3.030
C -1.164 -2.419 -1.201
H -1.361 -3.407 -0.807
H -0.873 -1.024 -4.109
H -0.119 2.975 -0.154
H 1.695 0.728 0.337
C -0.466 1.079 0.052
C 0.743 0.829 2.217
C 0.765 0.859 0.878

Structure: C#C/C=C/[C@@H](O)c1ccncc1

19
C7H7F3O2
F -3.697 -1.088 -0.918
C 0.931 0.404 0.411
F -4.163 -2.503 0.639
H 1.449 0.614 1.355
H 1.483 -0.263 -1.555
F -4.000 -0.403 1.090
O -2.197 -1.625 0.636
H 0.331 -1.647 0.993
H 0.886 2.227 -0.227
H 2.513 -0.902 -0.272
C -0.049 -0.700 0.633
C 2.939 1.074 -0.845
H -1.798 0.360 0.056
C 1.988 -0.012 -0.622
H 4.328 2.843 -1.132
O 0.233 1.552 -0.021
C -1.345 -0.553 0.407
C 3.664 2.026 -0.991
C -3.495 -1.401 0.364

Structure: C#CC[C@@H](O)/C=C/OC(F)(F)F